Car of single atoms of Be and O, Be13O13, calculated:

Start (Å):
O (-4.99, -0.02, 0.06); Be (-3.57, -0.18, 0.06); O (-1.93, -0.06, -0.03); Be (-0.69, -0.04, -0.05); O (0.95, -0.02, 0.10); Be (2.28, -0.08, 0.02); O (3.94, -0.02, 0.01); Be (5.15, 0.39, -0.03); O (5.00, 1.76, -0.08); Be (3.82, 2.06, 0.09); O (2.62, 2.37, 0.08); Be (1.90, 3.47, 0.01); O (0.70, 4.06, -0.10); Be (-0.84, 4.13, -0.04); O (-2.21, 3.78, -0.02); Be (-2.87, 2.36, 0.02); O (-4.14, 2.02, -0.07); Be (-5.16, 1.48, -0.01); O (-1.65, -1.52, -0.12); Be (-4.48, -1.49, 0.05); O (-3.66, -2.78, 0.01); Be (-2.26, -2.76, -0.02); O (4.41, -1.48, 0.02); Be (1.55, -1.50, -0.00); O (2.30, -2.71, 0.21); Be (3.72, -2.76, 0.08)

Relaxed: Be13O13
Energy released: 3678 kJ/mol, ±2%

* * *

Cube of single atoms of C, H and S, C4H6S9:

Start (Å):
H 0.07 0.02 0.03
S 1.50 0.02 0.04
S 3.00 -0.10 0.08
C 3.10 1.28 0.00
C 3.19 2.88 -0.11
H 2.00 3.14 -0.03
H 0.52 3.17 0.01
S 0.01 2.05 0.12
S 0.01 0.10 2.26
S 2.25 -0.07 3.17
H 3.22 0.56 3.07
C 3.18 1.98 3.06
S 2.90 3.25 3.15
H 1.36 3.26 3.22
H -0.09 2.99 3.16
S 0.02 1.45 3.09
S 3.14 0.03 1.55
S 3.14 3.15 1.57
C 0.08 3.14 1.63

Relaxed: C3H2S3, CH2S3 and H2S3
Energy released: 58.7 eV, ±2%

Relaxed positions (Å):
H (1.27, 0.48, 0.83); S (1.40, -0.84, 0.58); S (5.13, 0.36, -0.82); C (4.17, 1.55, -0.58); C (3.36, 2.55, -0.31); H (3.06, 3.27, -1.06); H (-1.51, 2.93, -0.58); S (-1.12, 2.21, 0.48); S (-0.22, 1.51, 3.41); S (2.24, -1.53, 3.68); H (2.30, -0.26, 4.12); C (3.92, 2.21, 2.31); S (3.61, 2.19, 3.96); H (2.32, 2.58, 4.12); H (-1.32, 4.56, 1.18); S (-0.62, 3.39, 3.10); S (3.00, -1.20, 1.81); S (2.70, 2.75, 1.32); C (-1.06, 3.57, 1.53)

* * *

Heart of single atoms of C, H and S, C6H6S7:

Start (Å):
S -0.07 1.31 -0.11
C 1.76 3.03 0.02
S 3.04 2.95 -0.10
H 3.98 2.27 0.06
C 4.30 0.92 0.04
S 3.93 -0.16 -0.05
H 3.13 -1.22 -0.05
C 2.16 -2.22 -0.12
S 1.16 -3.09 -0.04
H 0.34 -4.02 -0.04
C -1.20 -2.84 -0.01
S -2.17 -2.16 0.11
H -3.05 -1.22 -0.03
C -3.83 -0.15 0.07
S -4.32 1.13 -0.02
H -4.00 2.18 0.03
C -2.96 3.16 0.08
S -1.62 3.08 -0.07
H -0.60 2.44 0.00

Relaxed: C2H2S2, CH2S2, 2 CHS and CS
Energy released: 51.1 eV, ±2%

* * *

House of single atoms of Cl and Na, Na8Cl8:

Start (Å):
Cl (-5.26, 0.02, -0.01); Na (-2.83, -0.03, -0.01); Cl (-0.34, 0.07, -0.08); Na (2.10, 0.07, -0.03); Cl (4.68, 0.05, -0.03); Na (5.21, 1.78, 0.07); Cl (5.28, 4.26, 0.10); Na (5.16, 6.70, -0.01); Cl (3.67, 8.49, 0.08); Na (1.94, 10.22, 0.09); Cl (0.21, 12.01, -0.03); Na (-1.57, 10.71, -0.03); Cl (-3.27, 8.98, 0.01); Na (-5.03, 7.28, 0.02); Cl (-5.27, 4.86, 0.04); Na (-5.28, 2.47, -0.04)

Relaxed: Na8Cl8
Energy released: 3.5 eV, ±2%

* * *

Table of single atoms of Be and O, Be11O11:

Start (Å):
O -2.94 -1.98 -0.04
Be -1.56 -2.02 -0.07
O -0.15 -1.99 0.03
Be 1.28 -1.91 -0.04
O 2.71 -2.06 0.10
Be 3.08 -0.79 0.06
O 3.04 0.50 0.07
Be 2.93 1.98 0.05
O 1.60 2.03 0.02
Be 0.15 1.92 -0.06
O -1.29 2.11 0.02
Be -2.79 2.02 -0.01
O -3.04 0.76 -0.00
Be -2.98 -0.68 -0.08
O -2.95 -2.05 -1.46
Be -2.88 -1.90 -2.97
O -2.92 1.92 -1.55
Be -2.95 2.03 -2.91
O 3.01 -1.90 -1.43
Be 2.94 -1.90 -3.01
O 2.99 2.03 -1.53
Be 3.04 2.00 -2.90

Relaxed: Be11O11
Energy released: 28.5 eV, ±2%

* * *

Tree of single atoms of C and N, C8N4:

Start (Å):
C 0.05 0.08 -0.04
C 0.08 1.29 0.05
C 0.09 2.56 -0.20
C -0.04 3.87 -0.03
C -0.05 5.16 0.06
C 0.02 6.44 -0.01
N -2.83 2.71 0.00
N -1.40 2.29 -0.06
N 1.33 2.46 0.06
N 2.74 2.85 -0.06
C -1.76 5.13 -0.06
C 1.79 5.09 -0.11

Relaxed: C8 and 2 N2 (nitrogen)
Energy released: 600 kcal/mol, ±2%